Computed positions (Å), relaxed molecules. Atoms in the order of the SMILES, hydrogens last

atom x y z
C1 -0.115 0.578 1.837
C2 0.391 0.072 0.508
C3 0.631 1.069 -0.648
C4 0.104 0.002 -1.629
C5 -0.604 -0.670 -0.427
C6 -0.651 -2.121 -0.367
N7 -0.654 -3.278 -0.319
H8 -0.360 -0.247 2.505
H9 0.639 1.194 2.326
H10 -1.010 1.185 1.700
H11 1.275 -0.554 0.638
H12 1.641 1.441 -0.795
H13 -0.057 1.913 -0.575
H14 0.905 -0.632 -2.001
H15 -0.524 0.319 -2.457
H16 -1.610 -0.269 -0.296

Bonds of each atom but hydrogen, with their lengths:
C1: C2 1.509, H8 1.089, H9 1.090, H10 1.090
C2: C1 1.509, C3 1.545, C5 1.554, H11 1.091
C3: C2 1.545, C4 1.542, H12 1.086, H13 1.091
C4: C3 1.542, C5 1.548, H14 1.087, H15 1.086
C5: C2 1.554, C4 1.548, C6 1.453, H16 1.091
C6: C5 1.453, N7 1.158
N7: C6 1.158

Triple bond: C6#N7

SMILES: C[C@@H]1CC[C@H]1C#N

---

atom x y z
C1 -0.046 2.486 1.704
S2 -1.428 1.411 1.314
O3 -1.766 1.667 -0.120
C4 -0.589 -0.183 1.411
C5 0.749 -0.409 0.702
O6 1.271 -1.651 1.132
C7 0.706 -0.371 -0.823
O8 0.403 0.835 -1.381
O9 -0.251 -1.413 -1.157
C10 -0.314 -1.808 -2.442
F11 -0.961 -2.967 -2.478
F12 -0.966 -0.950 -3.215
F13 0.895 -1.992 -2.979
H14 -0.453 3.490 1.784
H15 0.681 2.444 0.896
H16 0.392 2.185 2.653
H17 -1.334 -0.893 1.047
H18 -0.441 -0.364 2.477
H19 1.475 0.340 1.014
H20 0.757 -2.342 0.703
H21 1.679 -0.680 -1.198
H22 -0.462 1.164 -1.043

Bonds of each atom but hydrogen, with their lengths:
C1: S2 1.794, H14 1.086, H15 1.088, H16 1.088
S2: C1 1.794, O3 1.495, C4 1.804
O3: S2 1.495
C4: S2 1.804, C5 1.531, H17 1.092, H18 1.091
C5: C4 1.531, O6 1.414, C7 1.526, H19 1.089
O6: C5 1.414, H20 0.962
C7: C5 1.526, O8 1.363, O9 1.454, H21 1.088
O8: C7 1.363, H22 0.985
O9: C7 1.454, C10 1.346
C10: O9 1.346, F11 1.328, F12 1.326, F13 1.336
F11: C10 1.328
F12: C10 1.326
F13: C10 1.336

Double bond: S2=O3

C5 [C@@H]: H19, O6, C7 clockwise seen from C4
C7 [C@H]: H21, O8, O9 anticlockwise seen from C5

SMILES: C[S@@](=O)C[C@@H](O)[C@H](O)OC(F)(F)F

---

atom x y z
N1 -1.093 0.609 2.042
C2 -0.631 1.085 0.855
O3 -1.340 1.213 -0.124
C4 0.841 1.424 0.810
S5 1.831 -0.018 0.343
C6 1.133 -0.370 -1.294
B7 -0.207 -1.216 -1.275
O8 -0.920 -1.302 -2.427
O9 -0.600 -1.924 -0.179
H10 -0.451 0.344 2.766
H11 -2.006 0.190 2.042
H12 1.219 1.743 1.781
H13 0.991 2.217 0.082
H14 1.908 -0.943 -1.810
H15 1.018 0.564 -1.842
H16 -1.703 -1.846 -2.322
H17 0.009 -1.772 0.553

Bonds of each atom but hydrogen, with their lengths:
N1: C2 1.360, H10 1.003, H11 1.005
C2: N1 1.360, O3 1.216, C4 1.511
O3: C2 1.216
C4: C2 1.511, S5 1.810, H12 1.090, H13 1.087
S5: C4 1.810, C6 1.814
C6: S5 1.814, B7 1.585, H14 1.093, H15 1.089
B7: C6 1.585, O8 1.358, O9 1.363
O8: B7 1.358, H16 0.959
O9: B7 1.363, H17 0.964

Double bond: C2=O3

SMILES: NC(=O)CSCB(O)O